# Proton affinities (calculated, isolated molecules, 298.15 K, ±2 kJ/mol)

## CC(C)C1(C(=O)O)CCC1

ion formed	atom	proton affinity (kJ/mol)
CC(C)C1(C(O)=[OH+])CCC1	O	832

## O=C(OCCO)c1cccc(Br)c1

ion formed	atom	proton affinity (kJ/mol)
OCCOC(=[OH+])c1cccc(Br)c1	O	878
O=C([OH+]CCO)c1cccc(Br)c1	O	783